# Computed acidities (isolated molecules, 298.15 K, ±0.5 kcal/mol)

## NC(=O)c1cc2ccc(F)cc2o1

ion formed	atom	deprotonation enthalpy (kcal/mol)
[NH-]C(=O)c1cc2ccc(F)cc2o1	N	350.9

## CC1CCN(CO)C(=O)C1

ion formed	atom	deprotonation enthalpy (kcal/mol)
CC1CCN(C[O-])C(=O)C1	O	365.0
CC1[CH-]C(=O)N(CO)CC1	C	367.6

## O=C(O)OCc1cccs1

ion formed	atom	deprotonation enthalpy (kcal/mol)
O=C([O-])OCc1cccs1	O	334.7

## N=C(COc1ccccc1)c1ccc(N)cc1

ion formed	atom	deprotonation enthalpy (kcal/mol)
N=C(COc1ccccc1)c1ccc([NH-])cc1	N	353.6

## CN(C)C=CC(O)CC(=O)O

ion formed	atom	deprotonation enthalpy (kcal/mol)
CN(C)C=CC(O)CC(=O)[O-]	O	336.0
CN(C)C=CC(O)[CH-]C(=O)O	C	361.4

## CC(=O)OC1=NOCC1

ion formed	atom	deprotonation enthalpy (kcal/mol)
[CH2-]C(=O)OC1=NOCC1	C	355.0

## O=C(O)N1CCC(F)CC1=O

ion formed	atom	deprotonation enthalpy (kcal/mol)
O=C(O)N1CCC(F)[CH-]C1=O	C	336.7
O=C([O-])N1CCC(F)CC1=O	O	340.6

## CC(=O)Oc1c(O)cccc1C(N)=O

ion formed	atom	deprotonation enthalpy (kcal/mol)
CC(=O)Oc1c([O-])cccc1C(N)=O	O	333.4
[CH2-]C(=O)Oc1c(O)cccc1C(N)=O	C	342.9
CC(=O)Oc1c(O)cccc1C([NH-])=O	N	348.9